Conformers, calculated (isolated molecules, atoms numbered as in the SMILES, hydrogens last, ±0.4 kJ/mol)

**O=C1CCC[C@H]1c1cccs1**

conformer	shape	relative energy (kJ/mol)
1	C5-C6-C7-C8 143°	0.00
2	C5-C6-C7-C8 -145°	0.36
3	C5-C6-C7-C8 -146°	3.52

**C[S@](=O)CC([SiH3])=C=O**

conformer	shape	relative energy (kJ/mol)
1	C1-S2-C4-C5 66°; S2-C4-C5-Si6 53°	0.00
2	C1-S2-C4-C5 168°; S2-C4-C5-Si6 -61°	5.49
3	C1-S2-C4-C5 171°; S2-C4-C5-Si6 110°	7.90
4	C1-S2-C4-C5 -72°; S2-C4-C5-Si6 -79°	8.69
5	C1-S2-C4-C5 -68°; S2-C4-C5-Si6 115°	9.95

**C=COCC(=C)C1CCC1**

conformer	shape	relative energy (kJ/mol)
1	C1-C2-O3-C4 -1°; C2-O3-C4-C5 -178°; O3-C4-C5-C6 -127°; C4-C5-C7-C8 166°	0.00
2	C1-C2-O3-C4 1°; C2-O3-C4-C5 -74°; O3-C4-C5-C6 143°; C4-C5-C7-C8 -165°	2.04
3	C1-C2-O3-C4 -1°; C2-O3-C4-C5 -177°; O3-C4-C5-C6 -123°; C4-C5-C7-C8 -72°	2.28
4	C1-C2-O3-C4 -1°; C2-O3-C4-C5 -177°; O3-C4-C5-C6 -124°; C4-C5-C7-C8 29°	4.63
5	C1-C2-O3-C4 0°; C2-O3-C4-C5 180°; O3-C4-C5-C6 0°; C4-C5-C7-C8 -127°	8.26

**C/C=C/c1cccc(-c2ccc([N+](=O)[O-])cc2)c1**

conformer	shape	relative energy (kJ/mol)
1	C2-C3-C4-C5 -162°; C7-C8-C9-C10 -141°; C11-C12-N13-O14 0°	0.00
2	C2-C3-C4-C5 -166°; C7-C8-C9-C10 142°; C11-C12-N13-O14 -179°	0.05
3	C2-C3-C4-C5 14°; C7-C8-C9-C10 -141°; C11-C12-N13-O14 2°	0.10